Calculated bond strengths of CC(=O)c1ccc2ccc(C(C)C)cc2n1 (isolated molecules, 298.15 K, ±0.6 kcal/mol):

bond,radicals formed,bond dissociation enthalpy (kcal/mol)
C-C,C[CH]c1ccc2ccc(C(C)=O)nc2c1 + [CH3] (methyl radical),75.7
C-H,C[C](C)c1ccc2ccc(C(C)=O)nc2c1 + [H] (hydrogen atom),86.2
C-C,[CH3] (methyl radical) + CC(C)c1ccc2ccc([C]=O)nc2c1,88.5
C-C,C[C]=O (acetyl radical) + CC(C)c1ccc2cc[c]nc2c1,93.2
C-H,[CH2]C(=O)c1ccc2ccc(C(C)C)cc2n1 + [H] (hydrogen atom),95.6
C-C,CC(=O)c1ccc2cc[c]cc2n1 + C[CH]C (isopropyl radical),101.6
C-H,[CH2]C(C)c1ccc2ccc(C(C)=O)nc2c1 + [H] (hydrogen atom),101.6
C-H,CC(=O)c1ccc2c[c]c(C(C)C)cc2n1 + [H] (hydrogen atom),112.2
C-H,CC(=O)c1c[c]c2ccc(C(C)C)cc2n1 + [H] (hydrogen atom),112.3
C-H,CC(=O)c1ccc2[c]cc(C(C)C)cc2n1 + [H] (hydrogen atom),112.8
C-H,CC(=O)c1ccc2ccc(C(C)C)[c]c2n1 + [H] (hydrogen atom),114.8
C-H,CC(=O)c1[c]cc2ccc(C(C)C)cc2n1 + [H] (hydrogen atom),115.1